**Geometry, calculated (gas phase, Å, at the energy minimum)**

NC(=O)[C@H]1CCC(=O)[C@@H](Br)C1, C7H10BrNO2:

21
NC(=O)[C@H]1CCC(=O)[C@@H](Br)C1 C7H10BrNO2
H 1.17 2.46 -0.56
H -0.15 0.45 2.92
H 0.02 0.76 -2.04
Br 2.55 0.42 -0.49
H -1.04 1.64 -0.97
H 0.84 -0.53 1.83
C -0.26 0.88 -1.00
C -0.84 -0.40 -0.39
C 0.09 0.25 1.88
H -1.79 -0.59 -0.92
H 0.18 -1.26 -2.63
C -0.02 -1.67 -0.62
O 0.84 2.54 1.89
C 0.92 1.46 -0.22
H -1.94 0.54 1.18
C -1.14 -0.21 1.09
C 0.65 1.51 1.28
H -1.51 -1.14 1.51
H 0.89 -2.72 -2.09
N 0.24 -1.97 -1.93
O 0.30 -2.42 0.28

Rotational constants (GHz): 0.979, 0.823, 0.564

O=C(O)c1cc2ccc(F)cc2o1, C9H5FO3:

18
O=C(O)c1cc2ccc(F)cc2o1 C9H5FO3
O -3.13 2.14 0.37
H 3.39 -1.98 -0.16
C 0.26 -0.72 -0.42
C 1.33 -1.59 -0.65
O -0.70 1.11 0.53
C 1.63 0.66 1.08
C -2.97 1.02 -0.36
C -1.11 -0.63 -0.86
H -1.65 -1.28 -1.53
C 2.66 -0.23 0.82
C -1.62 0.47 -0.26
C 0.44 0.38 0.43
H -4.05 2.41 0.23
O -3.84 0.52 -1.03
C 2.53 -1.34 -0.02
H 1.22 -2.44 -1.31
H 1.77 1.51 1.73
F 3.84 -0.02 1.41

Rotational constants (GHz): 2.553, 0.424, 0.363

C=C(C)CBC(F)F, C5H9BF2:

17
C=C(C)CBC(F)F C5H9BF2
C -0.17 0.40 -0.87
H -1.87 0.39 0.49
H 1.34 -0.04 2.48
H 0.29 -1.26 -2.12
H -0.64 0.01 -2.90
F -0.07 -1.32 3.05
H 0.72 -1.66 0.33
F -0.46 0.80 2.60
H 1.43 1.79 -0.83
H 0.30 1.82 0.64
B 0.01 -0.79 0.74
C -1.23 -0.29 -0.06
C 0.30 -0.28 2.23
H -1.78 -1.00 -0.66
C 0.17 -0.18 -2.20
C 0.58 1.38 -0.31
H 1.09 0.24 -2.61

Rotational constants (GHz): 4.125, 1.161, 1.049

CC(C)(C)c1ccc(Nc2cnon2)cn1, C11H14N4O:

30
CC(C)(C)c1ccc(Nc2cnon2)cn1 C11H14N4O
H -2.06 -3.35 2.25
C 3.42 2.66 -3.32
H -0.32 -1.04 3.29
H 0.31 2.36 -0.58
C -1.56 -1.39 1.54
H -3.16 -1.44 0.08
C 0.31 1.29 -0.44
C -0.58 0.67 0.42
C -1.34 -0.85 2.96
C -0.58 -0.71 0.59
H -3.20 -0.02 1.12
H -1.52 0.23 3.01
H -3.70 -1.58 1.76
H -1.29 1.29 0.97
N 1.78 3.30 -1.98
H 2.75 0.26 -2.46
H 1.82 -1.56 -1.44
H -0.34 -3.16 1.87
C -1.35 -2.90 1.55
N 3.39 3.95 -3.44
H 4.14 2.07 -3.87
H -1.50 -3.33 0.56
O 2.38 4.37 -2.62
C 1.20 0.48 -1.14
H -2.02 -1.34 3.65
C 1.14 -0.89 -0.92
N 2.16 0.95 -2.04
N 0.28 -1.48 -0.08
C -2.99 -1.09 1.10
C 2.41 2.24 -2.40

Rotational constants (GHz): 1.810, 0.214, 0.200

O/N=C\c1c[nH]nn1, C3H4N4O:

12
O/N=C\c1c[nH]nn1 C3H4N4O
N -1.54 -0.30 1.67
N 1.51 0.20 -1.47
O -0.35 -0.96 2.00
H 2.44 0.01 -1.81
C -0.32 0.33 -0.37
C -1.45 0.29 0.54
H 1.43 -0.84 0.40
C 0.94 -0.22 -0.32
H -2.34 0.82 0.23
H -0.57 -1.34 2.86
N 0.68 0.96 -2.19
N -0.43 1.05 -1.53

Rotational constants (GHz): 5.943, 1.491, 1.192

O=C(Nc1ccccn1)[C@H]1CCCSC1, C11H14N2OS:

29
O=C(Nc1ccccn1)[C@H]1CCCSC1 C11H14N2OS
C 1.04 2.87 -2.07
C 0.12 1.95 -1.29
H -2.67 -5.39 1.58
C 1.85 3.80 -1.17
H -0.81 -5.42 -0.07
C 1.67 1.85 0.71
C -2.51 -3.25 1.87
C -0.11 0.15 0.41
H 2.50 4.44 -1.76
H 0.44 3.48 -2.75
H -3.31 -3.19 2.60
H 0.67 -1.46 -0.57
N -0.03 -1.17 0.10
H -0.59 2.53 -0.70
H 1.59 0.42 -0.88
S 2.93 2.88 -0.05
H -0.46 1.33 -1.98
N -0.45 -3.40 0.02
H 1.18 4.43 -0.58
H 0.98 2.46 1.29
H -2.06 -1.13 1.91
H 2.20 1.19 1.40
C -2.16 -4.47 1.31
C 0.89 1.04 -0.32
O -0.91 0.61 1.20
C -0.80 -2.24 0.56
C -1.83 -2.10 1.50
C -1.12 -4.49 0.39
H 1.73 2.28 -2.69

Rotational constants (GHz): 1.731, 0.210, 0.208